Bond dissociation enthalpy by substituent (computed, gas phase, 298.15 K, from a machine-learned potential, ±0.018 eV):

substituent: molecule, product, bond dissociation enthalpy (eV)
2-furyl: C#CCCC(Br)c1ccco1, C#CC[CH2] + Br[CH]c1ccco1, 3.390
4-(trifluoromethyl)phenyl: C#CCCC(Br)c1ccc(C(F)(F)F)cc1, C#CC[CH2] + FC(F)(F)c1ccc([CH]Br)cc1, 3.462
phenyl: C#CCCC(Br)c1ccccc1, C#CC[CH2] + Br[CH]c1ccccc1, 3.465
methylthio: C#CCCC(Br)SC, C#CC[CH2] + CS[CH]Br, 3.690
methyl: C#CCCC(C)Br, C#CC[CH2] + C[CH]Br, 3.930
H: C#CCCCBr, C#CC[CH2] + [CH2]Br, 3.956
fluoromethyl: C#CCCC(Br)CF, C#CC[CH2] + FC[CH]Br, 3.977
propargyl: C#CCCC(Br)CC#C, C#CC[CH2] + C#CC[CH]Br, 3.983
difluoromethyl: C#CCCC(Br)C(F)F, C#CC[CH2] + FC(F)[CH]Br, 4.001